Computed bond dissociation enthalpies (gas phase, 298.15 K, ±0.5 kcal/mol)

**C#CCS(=O)(=O)NCN(C)C**

bond	radicals formed	bond dissociation enthalpy (kcal/mol)
C-C	[C]#C + [CH2]S(=O)(=O)NCN(C)C	125.2
C-S	C#C[CH2] + CN(C)CN[S](=O)=O	61.0
N-S	C#CC[S](=O)=O + CN(C)C[NH]	76.6
C-N	C#CCS([NH])(=O)=O + [CH2]N(C)C	85.0
C-N	C#CCS(=O)(=O)N[CH2] + C[N]C	79.4
C-N	C#CCS(=O)(=O)NC[N]C + methyl radical, [CH3]	80.3
C-H	[C]#CCS(=O)(=O)NCN(C)C + hydrogen atom, [H]	133.8
C-H	C#C[CH]S(=O)(=O)NCN(C)C + hydrogen atom, [H]	91.0
N-H	C#CCS(=O)(=O)[N]CN(C)C + hydrogen atom, [H]	101.8
C-H	C#CCS(=O)(=O)N[CH]N(C)C + hydrogen atom, [H]	91.3
C-H	C#CCS(=O)(=O)NCN([CH2])C + hydrogen atom, [H]	92.2

**C=CC(C=O)OCC=CCC(C)=O**

bond	radicals formed	bond dissociation enthalpy (kcal/mol)
C-C	vinyl radical, [CH]=C + CC(=O)CC=CCO[CH]C=O	83.8
C-C	C=C[CH]OCC=CCC(C)=O + formyl radical, [CH]=O	62.9
C-O	C=C[CH]C=O + CC(=O)CC=CC[O]	65.0
C-O	C=CC([O])C=O + [CH2]C=CCC(C)=O	70.8
C-C	[CH2]OC(C=C)C=O + [CH]=CCC(C)=O	97.8
C-C	[CH]=CCOC(C=C)C=O + [CH2]C(C)=O	95.3
C-C	[CH2]C=CCOC(C=C)C=O + acetyl radical, C[C]=O	69.2
C-C	C=CC(C=O)OCC=CC[C]=O + methyl radical, [CH3]	84.4
C-H	[CH]=CC(C=O)OCC=CCC(C)=O + hydrogen atom, [H]	111.2
C-H	C=[C]C(C=O)OCC=CCC(C)=O + hydrogen atom, [H]	108.9
C-H	C=C[C](C=O)OCC=CCC(C)=O + hydrogen atom, [H]	75.0
C-H	C=CC([C]=O)OCC=CCC(C)=O + hydrogen atom, [H]	88.0
C-H	C=CC(C=O)O[CH]C=CCC(C)=O + hydrogen atom, [H]	82.0
C-H	C=CC(C=O)OC[C]=CCC(C)=O + hydrogen atom, [H]	107.9
C-H	C=CC(C=O)OCC=[C]CC(C)=O + hydrogen atom, [H]	107.4
C-H	C=CC(C=O)OCC=C[CH]C(C)=O + hydrogen atom, [H]	82.2
C-H	[CH2]C(=O)CC=CCOC(C=C)C=O + hydrogen atom, [H]	96.5